Reaction enthalpies from bond strengths, computed (gas phase, 298.15 K, bond dissociation enthalpies in kJ/mol, machine-learned potential, ±2 kJ/mol):

CN=C(Cc1ccc(Cl)cc1)OC + hydrogen chloride (Cl) -> chloromethane (CCl) + COC(=N)Cc1ccc(Cl)cc1
Broken: C-N in CN=C(Cc1ccc(Cl)cc1)OC 330.0, Cl-H in hydrogen chloride (Cl) 431.1
Formed: C-Cl in chloromethane (CCl) 349.7, N-H in COC(=N)Cc1ccc(Cl)cc1 415.4
ΔH = 761.1 - 765.1 = -4.0 kJ/mol